Geometry, computed (gas phase, Å, at the energy minimum)

COc1ccc([C@H]2C[C@H]2[S@](C)=O)cc1, C11H14O2S

28
C11H14O2S
H 0.050 -3.296 -3.458
C -1.694 -1.850 -0.639
C -1.874 -0.685 0.301
C 0.096 2.545 0.499
C 1.282 2.115 1.096
H -0.008 3.591 0.248
H 0.561 -1.177 1.384
H -3.644 -0.870 -1.057
O 0.720 -2.905 -0.678
H -2.197 -0.020 -1.777
H -1.828 1.979 -0.231
H -2.137 -2.801 -0.373
C -0.770 0.285 0.558
H 2.356 0.411 1.874
C 1.444 0.773 1.425
O 2.220 3.077 1.309
S -0.145 -2.017 -1.492
H 3.947 1.926 1.289
H -1.226 -3.937 -2.392
C 0.416 -0.129 1.155
C -0.913 1.637 0.235
C -2.580 -0.695 -1.023
C -0.792 -3.037 -2.822
H 3.262 2.249 2.901
H -2.492 -0.920 1.159
H -1.532 -2.472 -3.385
C 3.434 2.665 1.907
H 4.045 3.557 1.987

Rotational constants (GHz): 1.260, 0.331, 0.289

COc1ccc([C@H]2C[C@H]2[S@@](C)=O)cc1, C11H14O2S

28
C11H14O2S
H 3.076 -2.097 -1.759
C -0.828 0.762 2.158
H 0.285 -2.013 0.585
H -1.888 -0.429 4.318
H -0.424 1.420 -2.017
C 1.931 -0.380 -0.936
S -0.279 -0.866 -2.677
O -0.401 -1.528 -3.998
C 0.977 -0.029 0.153
H -1.635 0.969 -3.251
H 0.060 1.235 -3.741
H -0.149 2.752 1.779
C -2.490 0.299 3.772
C -0.046 1.714 1.500
H -3.141 -0.223 3.069
H -1.286 -1.339 2.318
C -0.595 0.880 -2.947
H 2.009 -0.295 -3.188
H -3.094 0.867 4.471
O -1.673 1.242 3.107
C -0.700 -0.582 1.821
H 2.835 0.214 -0.923
C 0.201 -0.963 0.827
C 1.460 -0.695 -2.345
H 1.425 -2.535 -1.130
H 1.443 2.064 0.014
C 2.086 -1.762 -1.495
C 0.840 1.317 0.516

Rotational constants (GHz): 1.227, 0.321, 0.305